Enthalpies of isomers (computed, isolated molecules, 298.15 K):

C7H13NO2S (±0.2 kcal/mol):

isomer                      enthalpy above the lowest of these (kcal/mol)
C/N=C(\CC(C)=O)C[S@@](C)=O  0.0
C/N=C(/CC(C)=O)C[S@@](C)=O  2.8

C14H19BO2 (±0.3 kcal/mol):

isomer                                 enthalpy above the lowest of these (kcal/mol)
C=C[C@@H](Cc1ccccc1)C[C@H](C=C)B(O)O   0.0
C=C[C@@H](Cc1ccccc1)C[C@@H](C=C)B(O)O  0.1

C13H23NO5S (±0.9 kcal/mol):

isomer                                                    enthalpy above the lowest of these (kcal/mol)
COC[C@@H]1[C@@H](C(=O)OC)[C@@H]2CCCCN[C@]12S(C)(=O)=O     0.0
CO[C@@]1(/C=N/O)C[C@@H]2CCC[C@H](S(C)(=O)=O)[C@@]2(CO)C1  22.4

C9H14 (±0.19 kcal/mol):

isomer                  enthalpy above the lowest of these (kcal/mol)
C#C[C@@H]1CCC[C@H]1CC   0.0
C#C[C@@H]1CCC[C@@H]1CC  0.4

C7H10OS (±0.19 kcal/mol):

isomer                     enthalpy above the lowest of these (kcal/mol)
C=C[C@@H](C#CC)[S@@](C)=O  0.0
C=C[C@@H](C#CC)[S@](C)=O   0.5

C17H14O (±0.8 kcal/mol):

isomer                           enthalpy above the lowest of these (kcal/mol)
c1ccc(COc2ccc3ccccc3c2)cc1       0.0
Cc1ccc(-c2ccc(-c3ccccc3)o2)cc1   1.1
Cc1ccc(-c2ccc(-c3ccco3)cc2)cc1   3.9
c1ccc(Cc2ccc(-c3ccccc3)o2)cc1    5.9
c1ccc(Cc2cccc(-c3ccco3)c2)cc1    8.2
c1ccc(Cc2ccc(-c3ccco3)cc2)cc1    8.3
c1ccc(Cc2cocc2-c2ccccc2)cc1      10.9
C=Cc1cc2ccc(Cc3ccccc3)cc2o1      11.6
C=Cc1ccc2cc(Cc3ccccc3)oc2c1      12.0
c1ccc(-c2ccc3cc(C4CC4)oc3c2)cc1  17.5
c1ccc(-c2cc3ccc(C4CC4)cc3o2)cc1  17.8
CC(=O)c1c(C)cccc1C#Cc1ccccc1     29.9